**Conformers of NN[C@@H]1C[C@@H](Cl)C[C@H](CO)C1 (calculated, gas phase, atoms numbered as in the SMILES, hydrogens last, ±0.004 eV)**

| conformer | shape | relative energy (eV) |
| --- | --- | --- |
| 1 | H12-N1-N2-C3 -29°; N1-N2-C3-C4 -74°; C7-C8-C9-O10 174°; C8-C9-O10-H24 72°; N2 on C3 equatorial; Cl6 on C5 axial; C9 on C8 equatorial | 0.000 |
| 2 | H12-N1-N2-C3 -29°; N1-N2-C3-C4 -75°; C7-C8-C9-O10 64°; C8-C9-O10-H24 -71°; N2 on C3 equatorial; Cl6 on C5 axial; C9 on C8 equatorial | 0.009 |
| 3 | H12-N1-N2-C3 87°; N1-N2-C3-C4 -169°; C7-C8-C9-O10 -60°; C8-C9-O10-H24 -177°; N2 on C3 equatorial; Cl6 on C5 axial; C9 on C8 equatorial | 0.010 |
| 4 | H12-N1-N2-C3 157°; N1-N2-C3-C4 -70°; C7-C8-C9-O10 61°; C8-C9-O10-H24 180°; N2 on C3 equatorial; Cl6 on C5 axial; C9 on C8 equatorial | 0.017 |
| 5 | H12-N1-N2-C3 90°; N1-N2-C3-C4 69°; C7-C8-C9-O10 177°; C8-C9-O10-H24 -178°; N2 on C3 equatorial; Cl6 on C5 axial; C9 on C8 equatorial | 0.022 |